# Heats of reaction, computed (gas phase, 298.15 K, from a machine-learned potential, ±0.04 eV)

| reaction | type | reaction enthalpy (eV) |
| --- | --- | --- |
| CCC(Cl)CCCc1ccccc1 + ClCl (chlorine) -> CCC(Cl)C(Cl)CCc1ccccc1 + Cl (hydrogen chloride) | chlorination of a saturated carbon | -1.334 |
| CCC(Cl)CCCc1ccccc1 + O[N+](=O)[O-] (nitric acid) -> CCC(Cl)CCCc1ccc([N+](=O)[O-])cc1 + O (water) | nitration of the aromatic ring with nitric acid | -1.339 |